# Proton affinities of CN(C)C1=NCCO1, computed (isolated molecules, 298.15 K, machine-learned potential, ±0.5 kcal/mol)

{"ion_formed": "CN(C)C1=[NH+]CCO1", "atom": "N", "proton_affinity_kcal_per_mol": 238.3}